Conformers (computed, gas phase, atoms numbered as in the SMILES, hydrogens last, ±0.004 eV):

C#Cc1cccc(NS(=O)(=O)C2CCCCCC2)c1:

conformer	shape	relative energy (eV)
1	C6-C7-N8-S9 -49°; C7-N8-S9-O10 -170°; N8-S9-C12-C13 -54°	0.000
2	C6-C7-N8-S9 136°; C7-N8-S9-O10 -170°; N8-S9-C12-C13 176°	0.013
3	C6-C7-N8-S9 -133°; C7-N8-S9-O10 -61°; N8-S9-C12-C13 -175°	0.038
4	C6-C7-N8-S9 59°; C7-N8-S9-O10 -56°; N8-S9-C12-C13 61°	0.041
5	C6-C7-N8-S9 128°; C7-N8-S9-O10 -176°; N8-S9-C12-C13 73°	0.059

C#CCNC(=O)OCS(C)(=O)=O:

conformer	shape	relative energy (eV)
1	C2-C3-N4-C5 -83°; C3-N4-C5-O6 -15°; N4-C5-O7-C8 -180°; C5-O7-C8-S9 96°; O7-C8-S9-C10 -68°	0.000
2	C2-C3-N4-C5 94°; C3-N4-C5-O6 13°; N4-C5-O7-C8 -179°; C5-O7-C8-S9 97°; O7-C8-S9-C10 -67°	0.015
3	C2-C3-N4-C5 -100°; C3-N4-C5-O6 -13°; N4-C5-O7-C8 177°; C5-O7-C8-S9 -98°; O7-C8-S9-C10 66°	0.015
4	C2-C3-N4-C5 175°; C3-N4-C5-O6 -1°; N4-C5-O7-C8 180°; C5-O7-C8-S9 -96°; O7-C8-S9-C10 71°	0.024
5	C2-C3-N4-C5 178°; C3-N4-C5-O6 -9°; N4-C5-O7-C8 -174°; C5-O7-C8-S9 76°; O7-C8-S9-C10 -106°	0.025